Calculated vibrations of O=C(/C=C(\O)F)CC(F)(F)F, C5H4F4O2 (isolated molecules, harmonic)

Harmonic vibrations (cm^-1): 24, 62, 80, 178, 197, 228, 278, 348, 419, 442, 523, 542, 576, 596, 683, 722, 763, 790, 869, 936, 980, 1011, 1014, 1092, 1189, 1194, 1282, 1300, 1318, 1379, 1391, 1471, 1510, 1649, 1711, 2839, 3088, 3160, 3267
Zero-point energy: 58.8 kcal/mol
Entropy at 298.15 K (vibrations below 60 cm^-1 counted as 60): 416.5 J/(mol K)
Rotational constants (GHz): 2.328, 0.568, 0.507